Electron affinities of radicals, computed (isolated molecules, 298.15 K, from a machine-learned potential, ±0.5 kcal/mol)

radical: anion; electron affinity (kcal/mol)
O=C([N]Br)Nc1ccc(Cl)cc1: O=C([N-]Br)Nc1ccc(Cl)cc1; 75.5
O=C([N]c1ccc(Cl)cc1)NBr: O=C([N-]c1ccc(Cl)cc1)NBr; 73.1
O=C([N]C1CO1)NC(F)(F)F: O=C([N-]C1CO1)NC(F)(F)F; 78.2
O=C([N]C(F)(F)F)NC1CO1: O=C([N-]C(F)(F)F)NC1CO1; 91.4
O=C([N]Cc1ccccc1)NCCl: O=C([N-]Cc1ccccc1)NCCl; 70.8
O=C([N]CF)NCc1ccccc1: O=C([N-]CF)NCc1ccccc1; 67.2
O=C([N]Cc1ccccc1)NCF: O=C([N-]Cc1ccccc1)NCF; 68.9
O=C([N]CO)NCF: O=C([N-]CO)NCF; 71.9
[O]CNC(=O)NCF: O=C(NC[O-])NCF; 71.6
O=C([N]CF)NCO: O=C([N-]CF)NCO; 72.5
O=C([N]CO)NCO: O=C([N-]CO)NCO; 70.4
[O]CNC(=O)NCO: O=C(NC[O-])NCO; 69.7
O=C([N]Cc1ccccc1)NC1CCC1: O=C([N-]Cc1ccccc1)NC1CCC1; 60.2
O=C([N]C1CCC1)NCc1ccccc1: O=C([N-]C1CCC1)NCc1ccccc1; 59.3
O=C([N]F)NB(O)O: O=C([N-]F)NB(O)O; 76.3
O=C([N]B(O)O)NF: O=C([N-]B(O)O)NF; 90.4
[O]B(O)NC(=O)NF: O=C(NF)NB([O-])O; 96.0
O=C([N]F)NOc1ccccc1: O=C([N-]F)NOc1ccccc1; 75.5
O=C([N]Oc1ccccc1)NF: O=C([N-]Oc1ccccc1)NF; 70.2
O=C([N]F)Nc1ccc(C(F)(F)F)cc1: O=C([N-]F)Nc1ccc(C(F)(F)F)cc1; 77.4
O=C([N]c1ccc(C(F)(F)F)cc1)NF: O=C([N-]c1ccc(C(F)(F)F)cc1)NF; 81.4
O=C([N]O)Nc1ccc(Cl)cc1: O=C([N-]O)Nc1ccc(Cl)cc1; 56.6
[O]NC(=O)Nc1ccc(Cl)cc1: O=C(N[O-])Nc1ccc(Cl)cc1; 46.6
O=C([N]c1ccc(Cl)cc1)NO: O=C([N-]c1ccc(Cl)cc1)NO; 71.5
O=C([N]OC(F)(F)F)NC(F)(F)F: O=C([N-]OC(F)(F)F)NC(F)(F)F; 81.5
O=C([N]C(F)(F)F)NOC(F)(F)F: O=C([N-]C(F)(F)F)NOC(F)(F)F; 104.1